Conformers (calculated, gas phase, atoms numbered as in the SMILES, hydrogens last, from a machine-learned potential, ±0.004 eV):

CSCc1cnc(C[C@H](F)COC(=O)c2noc(Cl)n2)o1

conformer,shape,energy above the lowest (eV)
1,C1-S2-C3-C4 63°; S2-C3-C4-C5 95°; N6-C7-C8-C9 -99°; C7-C8-C9-F10 174°; C8-C9-C11-O12 -84°,0.000
2,C1-S2-C3-C4 66°; S2-C3-C4-C5 -103°; N6-C7-C8-C9 -99°; C7-C8-C9-F10 174°; C8-C9-C11-O12 44°,0.058
3,C1-S2-C3-C4 -64°; S2-C3-C4-C5 112°; N6-C7-C8-C9 64°; C7-C8-C9-F10 -162°; C8-C9-C11-O12 -64°,0.114
4,C1-S2-C3-C4 66°; S2-C3-C4-C5 -106°; N6-C7-C8-C9 -72°; C7-C8-C9-F10 -64°; C8-C9-C11-O12 49°,0.124
5,C1-S2-C3-C4 -67°; S2-C3-C4-C5 105°; N6-C7-C8-C9 -104°; C7-C8-C9-F10 -171°; C8-C9-C11-O12 57°,0.128

CSCc1nc(S(=O)(=O)N[C@H]2CCCCC[C@@H]3SCCC[C@H]23)ns1

conformer,shape,energy above the lowest (eV)
1,C1-S2-C3-C4 -66°; S2-C3-C4-N5 91°; N5-C6-S7-O8 -39°; C6-S7-N10-C11 64°; S7-N10-C11-C12 92°; C16 on C17 equatorial; C11 on C22 axial,0.000
2,C1-S2-C3-C4 -70°; S2-C3-C4-N5 81°; N5-C6-S7-O8 4°; C6-S7-N10-C11 69°; S7-N10-C11-C12 135°; C16 on C17 axial; C11 on C22 equatorial,0.079
3,C1-S2-C3-C4 71°; S2-C3-C4-N5 80°; N5-C6-S7-O8 -47°; C6-S7-N10-C11 68°; S7-N10-C11-C12 92°; C16 on C17 axial; C11 on C22 equatorial,0.085
4,C1-S2-C3-C4 -68°; S2-C3-C4-N5 -74°; N5-C6-S7-O8 -73°; C6-S7-N10-C11 62°; S7-N10-C11-C12 87°; C16 on C17 axial; C11 on C22 equatorial,0.085
5,C1-S2-C3-C4 71°; S2-C3-C4-N5 -82°; N5-C6-S7-O8 43°; C6-S7-N10-C11 82°; S7-N10-C11-C12 78°; C16 on C17 equatorial; C11 on C22 axial,0.124

CSCc1ncc(P(C)C)nn1

conformer,shape,energy above the lowest (eV)
1,C1-S2-C3-C4 72°; S2-C3-C4-N5 85°; C6-C7-P8-C9 129°,0.000
2,C1-S2-C3-C4 73°; S2-C3-C4-N5 84°; C6-C7-P8-C9 -176°,0.003
3,C1-S2-C3-C4 -74°; S2-C3-C4-N5 -85°; C6-C7-P8-C9 176°,0.010
4,C1-S2-C3-C4 77°; S2-C3-C4-N5 -85°; C6-C7-P8-C9 130°,0.020
5,C1-S2-C3-C4 -75°; S2-C3-C4-N5 85°; C6-C7-P8-C9 72°,0.035

CSCc1ncsc1C(=O)N[C@H]1[C@H](N)[C@H]1Oc1ccccc1

conformer,shape,energy above the lowest (eV)
1,C1-S2-C3-C4 -167°; S2-C3-C4-N5 -98°; S7-C8-C9-O10 -29°; C8-C9-N11-C12 177°; C9-N11-C12-C13 177°,0.000
2,C1-S2-C3-C4 53°; S2-C3-C4-N5 -102°; S7-C8-C9-O10 -18°; C8-C9-N11-C12 -176°; C9-N11-C12-C13 89°,0.048
3,C1-S2-C3-C4 -174°; S2-C3-C4-N5 -95°; S7-C8-C9-O10 -33°; C8-C9-N11-C12 168°; C9-N11-C12-C13 -161°,0.079
4,C1-S2-C3-C4 172°; S2-C3-C4-N5 99°; S7-C8-C9-O10 149°; C8-C9-N11-C12 -173°; C9-N11-C12-C13 70°,0.117
5,C1-S2-C3-C4 -51°; S2-C3-C4-N5 102°; S7-C8-C9-O10 23°; C8-C9-N11-C12 173°; C9-N11-C12-C13 167°,0.129

CSCc1ncsc1C(=O)N[C@H]1[C@H](N)[C@@H]1Oc1ccccc1

conformer,shape,energy above the lowest (eV)
1,C1-S2-C3-C4 -52°; S2-C3-C4-N5 102°; S7-C8-C9-O10 23°; C8-C9-N11-C12 176°; C9-N11-C12-C13 75°,0.000
2,C1-S2-C3-C4 -173°; S2-C3-C4-N5 -98°; S7-C8-C9-O10 -23°; C8-C9-N11-C12 -176°; C9-N11-C12-C13 -158°,0.033
3,C1-S2-C3-C4 172°; S2-C3-C4-N5 99°; S7-C8-C9-O10 21°; C8-C9-N11-C12 177°; C9-N11-C12-C13 74°,0.046
4,C1-S2-C3-C4 53°; S2-C3-C4-N5 -102°; S7-C8-C9-O10 -23°; C8-C9-N11-C12 -176°; C9-N11-C12-C13 -146°,0.054
5,C1-S2-C3-C4 -67°; S2-C3-C4-N5 95°; S7-C8-C9-O10 153°; C8-C9-N11-C12 -176°; C9-N11-C12-C13 -149°,0.149

CSCc1ncsc1C(=O)N[C@H]1[C@@H](N)[C@H]1Oc1ccccc1

conformer,shape,energy above the lowest (eV)
1,C1-S2-C3-C4 59°; S2-C3-C4-N5 -97°; S7-C8-C9-O10 -30°; C8-C9-N11-C12 174°; C9-N11-C12-C13 153°,0.000
2,C1-S2-C3-C4 79°; S2-C3-C4-N5 -74°; S7-C8-C9-O10 -154°; C8-C9-N11-C12 179°; C9-N11-C12-C13 -174°,0.014
3,C1-S2-C3-C4 -60°; S2-C3-C4-N5 105°; S7-C8-C9-O10 157°; C8-C9-N11-C12 -166°; C9-N11-C12-C13 74°,0.026
4,C1-S2-C3-C4 55°; S2-C3-C4-N5 -98°; S7-C8-C9-O10 -30°; C8-C9-N11-C12 172°; C9-N11-C12-C13 -154°,0.057
5,C1-S2-C3-C4 -173°; S2-C3-C4-N5 -99°; S7-C8-C9-O10 -16°; C8-C9-N11-C12 -179°; C9-N11-C12-C13 -148°,0.081